**Vibrations, computed (gas phase, harmonic)**

C1CSCC[C@H](CC[C@@]23CCCN[C@H]2CCN3)C1, C15H28N2S:

Vibrational wavenumbers, cm⁻¹: 20, 35, 45, 87, 123, 128, 148, 183, 204, 231, 256, 258, 282, 298, 328, 330, 368, 374, 381, 438, 442, 467, 492, 507, 562, 604, 614, 652, 675, 710, 758, 773, 782, 801, 811, 824, 860, 864, 868, 886, 895, 912, 938, 949, 957, 972, 986, 1006, 1018, 1025, 1055, 1062, 1070, 1087, 1094, 1111, 1121, 1139, 1144, 1151, 1157, 1171, 1178, 1196, 1208, 1234, 1240, 1252, 1259, 1270, 1272, 1284, 1297, 1304, 1309, 1321, 1330, 1334, 1340, 1347, 1356, 1357, 1373, 1377, 1387, 1397, 1404, 1412, 1415, 1420, 1464, 1465, 1473, 1477, 1483, 1486, 1491, 1495, 1500, 1505, 1505, 1509, 1518, 1526, 2876, 2935, 2986, 3011, 3016, 3019, 3021, 3030, 3044, 3046, 3049, 3056, 3060, 3065, 3066, 3067, 3071, 3075, 3085, 3088, 3092, 3096, 3098, 3101, 3112, 3118, 3499, 3520
Zero-point energy: 1109.9 kJ/mol
Entropy at 298.15 K (vibrations below 60 cm^-1 counted as 60): 549.8 J/(mol K)
Rotational constants (GHz): 0.680, 0.196, 0.182

C1CSCC[C@H](CC[C@@]23CCCN[C@@H]2CCN3)C1, C15H28N2S:

Vibrational wavenumbers, cm⁻¹: 22, 32, 59, 84, 106, 131, 160, 173, 185, 193, 207, 245, 276, 316, 323, 338, 342, 364, 389, 418, 449, 454, 496, 505, 546, 600, 648, 671, 709, 721, 740, 756, 773, 781, 816, 833, 837, 854, 880, 889, 895, 900, 919, 939, 961, 965, 976, 1015, 1023, 1036, 1038, 1054, 1070, 1076, 1090, 1105, 1107, 1122, 1136, 1150, 1163, 1167, 1172, 1210, 1222, 1228, 1234, 1242, 1260, 1267, 1282, 1288, 1294, 1306, 1316, 1319, 1324, 1336, 1343, 1351, 1357, 1360, 1373, 1379, 1388, 1390, 1390, 1397, 1404, 1409, 1462, 1462, 1469, 1482, 1485, 1486, 1487, 1488, 1498, 1501, 1501, 1505, 1507, 1528, 2998, 3008, 3011, 3012, 3018, 3019, 3021, 3022, 3024, 3032, 3035, 3047, 3052, 3057, 3060, 3067, 3069, 3070, 3072, 3079, 3083, 3087, 3094, 3096, 3103, 3121, 3494, 3526
Zero-point energy: 1108.4 kJ/mol
Entropy at 298.15 K (vibrations below 60 cm^-1 counted as 60): 556.2 J/(mol K)
Rotational constants (GHz): 0.877, 0.153, 0.151

C1CSCC[C@H](CCCN2CCO[C@H]3NCC[C@H]3C2)C1, C16H30N2OS:

Vibrational wavenumbers, cm⁻¹: 16, 19, 42, 57, 85, 103, 118, 134, 149, 174, 187, 192, 240, 260, 274, 280, 302, 314, 326, 384, 385, 406, 412, 436, 462, 488, 521, 542, 587, 609, 646, 651, 687, 708, 748, 763, 772, 818, 830, 847, 859, 880, 892, 902, 911, 921, 937, 962, 966, 972, 1002, 1010, 1020, 1034, 1054, 1071, 1075, 1079, 1097, 1105, 1112, 1121, 1139, 1140, 1145, 1151, 1179, 1192, 1194, 1206, 1211, 1221, 1235, 1238, 1252, 1272, 1280, 1287, 1292, 1302, 1312, 1320, 1322, 1332, 1338, 1343, 1351, 1362, 1374, 1376, 1380, 1387, 1396, 1398, 1402, 1407, 1413, 1422, 1426, 1442, 1461, 1465, 1480, 1481, 1487, 1490, 1491, 1496, 1499, 1501, 1509, 1514, 1518, 1536, 2908, 2923, 2944, 2974, 3001, 3013, 3017, 3019, 3031, 3034, 3040, 3044, 3048, 3049, 3050, 3050, 3055, 3067, 3070, 3072, 3078, 3080, 3082, 3084, 3091, 3100, 3100, 3105, 3124, 3586
Zero-point energy: 1197.2 kJ/mol
Entropy at 298.15 K (vibrations below 60 cm^-1 counted as 60): 600.6 J/(mol K)
Rotational constants (GHz): 0.793, 0.098, 0.094

C1CSCC[C@H](/N=N/c2nnn[nH]2)C1, C7H12N6S:

Vibrational wavenumbers, cm⁻¹: 28, 49, 54, 102, 118, 152, 177, 221, 294, 310, 352, 368, 412, 460, 475, 501, 606, 624, 659, 716, 738, 748, 783, 825, 844, 866, 911, 938, 995, 1005, 1033, 1047, 1063, 1083, 1089, 1100, 1119, 1133, 1158, 1222, 1239, 1248, 1252, 1287, 1309, 1333, 1337, 1344, 1351, 1395, 1400, 1408, 1466, 1480, 1484, 1489, 1494, 1509, 1556, 1565, 3026, 3034, 3037, 3052, 3053, 3056, 3073, 3082, 3089, 3106, 3107, 3665
Zero-point energy: 548.5 kJ/mol
Entropy at 298.15 K (vibrations below 60 cm^-1 counted as 60): 475.3 J/(mol K)
Rotational constants (GHz): 1.875, 0.239, 0.229

C1CSCC[C@H](NC[C@H]2CCNN2)C1, C10H21N3S:

Vibrational wavenumbers, cm⁻¹: 26, 41, 48, 77, 109, 152, 170, 225, 252, 276, 297, 316, 347, 357, 442, 467, 478, 535, 624, 646, 673, 704, 726, 762, 779, 833, 861, 874, 880, 891, 900, 917, 947, 963, 966, 994, 1000, 1012, 1038, 1063, 1079, 1087, 1104, 1127, 1142, 1154, 1161, 1194, 1195, 1228, 1232, 1234, 1246, 1284, 1291, 1298, 1312, 1324, 1326, 1338, 1348, 1364, 1375, 1391, 1400, 1405, 1412, 1435, 1467, 1481, 1489, 1498, 1499, 1506, 1513, 1516, 1516, 1526, 2905, 2905, 3029, 3037, 3040, 3050, 3050, 3053, 3061, 3066, 3074, 3074, 3088, 3089, 3102, 3109, 3120, 3121, 3481, 3497, 3523
Zero-point energy: 835.2 kJ/mol
Entropy at 298.15 K (vibrations below 60 cm^-1 counted as 60): 495.9 J/(mol K)
Rotational constants (GHz): 1.646, 0.238, 0.227

C1CSCC[C@H]2[C@H](C1)C[C@@H]1CCCN[C@H]12, C13H23NS:

Vibrational wavenumbers, cm⁻¹: 63, 82, 105, 147, 176, 208, 217, 251, 262, 298, 319, 344, 356, 376, 410, 448, 475, 485, 494, 546, 588, 644, 696, 707, 762, 788, 814, 847, 859, 863, 888, 891, 904, 912, 950, 982, 990, 1007, 1028, 1053, 1061, 1077, 1090, 1098, 1117, 1128, 1139, 1149, 1159, 1164, 1182, 1203, 1220, 1236, 1244, 1249, 1277, 1290, 1295, 1306, 1323, 1325, 1338, 1342, 1347, 1349, 1367, 1374, 1379, 1380, 1394, 1399, 1402, 1409, 1413, 1463, 1476, 1479, 1487, 1488, 1492, 1497, 1498, 1501, 1504, 2974, 2987, 3004, 3008, 3009, 3013, 3016, 3026, 3027, 3031, 3040, 3044, 3048, 3063, 3067, 3073, 3073, 3075, 3088, 3090, 3092, 3102, 3489
Zero-point energy: 913.8 kJ/mol
Entropy at 298.15 K (vibrations below 60 cm^-1 counted as 60): 477.9 J/(mol K)
Rotational constants (GHz): 1.139, 0.317, 0.280